Conformers of CC(=O)/C=N/C(=O)CC=O, computed (gas phase, atoms numbered as in the SMILES, hydrogens last, from a machine-learned potential, ±0.1 kcal/mol)

conformer  shape                                                                     ΔE (kcal/mol)
1          C1-C2-C4-N5 -1°; C4-N5-C6-O7 70°; N5-C6-C8-C9 77°; C6-C8-C9-O10 1°        0.00
2          C1-C2-C4-N5 1°; C4-N5-C6-O7 59°; N5-C6-C8-C9 174°; C6-C8-C9-O10 -131°     0.95
3          C1-C2-C4-N5 -2°; C4-N5-C6-O7 -58°; N5-C6-C8-C9 -176°; C6-C8-C9-O10 -138°  1.29
4          C1-C2-C4-N5 -1°; C4-N5-C6-O7 -53°; N5-C6-C8-C9 61°; C6-C8-C9-O10 127°     1.51
5          C1-C2-C4-N5 0°; C4-N5-C6-O7 51°; N5-C6-C8-C9 46°; C6-C8-C9-O10 123°       1.89